Geometry (calculated, isolated molecules, Å, at the energy minimum):

38
C14H19N5
C -0.922 -1.893 0.860
N 0.394 -2.329 0.419
C 0.749 2.054 1.283
H -2.406 -2.869 -2.573
H -3.095 -2.886 -0.944
N 1.869 3.817 2.498
H -1.362 1.777 1.233
H -0.471 0.507 2.025
H 0.005 3.160 2.980
H 1.533 1.555 -1.598
C 1.859 0.994 -0.716
N 2.938 3.706 1.704
H -1.591 -2.750 0.886
H -1.380 -3.308 -1.210
H -2.415 -0.453 0.425
H -0.904 -1.483 1.880
H -2.515 0.626 -1.981
C 2.923 2.808 0.728
H 0.716 -3.089 1.002
N -1.784 -1.266 -1.420
H -3.777 -0.524 -1.506
H 2.331 -1.625 0.133
H 0.768 -0.675 -1.504
C 0.831 3.019 2.293
H -0.820 1.033 -0.940
N 4.279 0.127 -1.239
C 3.215 0.518 -1.011
H 1.483 -0.801 1.448
C -2.806 -0.422 -2.018
H -2.939 -0.697 -3.062
C 1.361 -1.238 0.444
C -2.190 -2.657 -1.527
C -0.458 1.170 1.157
H 3.826 2.767 0.132
C -1.489 -0.810 -0.058
C 1.851 1.952 0.458
C 0.884 -0.179 -0.539
C -0.493 0.362 -0.141

Structure: CN(C)[C@H]1CNC[C@H]2[C@@H]1Cc1cnncc1[C@H]2C#N

38
C14H19N5
H -1.687 2.555 -2.582
H 1.088 -0.126 -0.475
C -1.649 1.478 -2.689
C 1.567 2.278 1.801
H -1.555 -2.158 -3.382
H -0.641 -1.627 2.718
H 3.573 1.126 0.394
H 1.449 -2.692 1.912
H 2.700 1.225 -1.150
H 0.604 2.241 2.306
C 0.914 0.283 0.525
C -1.400 -0.690 -1.803
C -1.566 -1.105 -3.129
N 0.957 -2.008 1.356
C -1.192 -1.091 0.718
H -0.846 -3.016 1.639
H 2.324 1.841 2.468
C 2.784 1.661 -0.155
H 1.824 3.326 1.650
H -0.763 0.688 1.791
C -0.458 -1.999 1.699
C -1.334 1.253 -0.188
N -1.788 1.033 -3.929
N -1.754 -0.285 -4.153
H 1.401 -0.300 2.545
H -2.340 1.444 0.196
H 3.100 2.698 -0.262
N 1.492 1.624 0.506
C 1.552 -0.687 1.526
N -2.681 -3.780 -0.843
C -1.987 -2.855 -0.797
H -0.817 2.210 -0.242
C -0.600 0.325 0.771
H -2.246 -1.032 1.005
H 2.625 -0.761 1.350
C -1.454 0.667 -1.563
C -1.109 -1.686 -0.702
H -0.087 -2.056 -0.835

Structure: CN(C)[C@H]1CNC[C@H]2[C@@H]1Cc1cnncc1[C@@H]2C#N

38
C14H19N5
H 0.437 -2.710 0.684
C 0.026 -0.088 -0.097
C -0.985 -1.234 -0.006
C 0.313 0.483 1.295
C 1.452 1.508 1.194
H -0.520 0.646 -2.053
H 2.624 3.994 0.824
H 0.974 -0.482 -0.486
H -1.912 -0.806 0.390
H -0.587 0.990 1.657
C -0.256 -2.535 -1.955
H -0.528 -2.727 -2.992
C -0.474 1.009 -1.028
H 2.376 0.959 0.979
H -2.503 -3.451 -0.785
C -2.557 -2.502 -1.338
C 0.293 3.235 -1.951
H -2.827 -2.734 -2.368
N 1.826 4.612 -0.943
H 1.641 -1.054 1.973
C 1.237 2.511 0.080
H -1.247 -3.072 1.103
C 1.938 3.720 0.032
N 0.991 4.362 -1.956
N -1.312 -1.757 -1.330
C 1.661 2.180 2.482
H -0.208 -2.287 3.036
H -3.351 -1.896 -0.904
H 0.801 -0.201 3.280
C 0.674 -0.619 2.281
N -0.387 -1.609 2.309
C -0.515 -2.269 1.017
H -0.366 3.103 -2.800
C 0.364 2.252 -0.957
H -1.503 1.262 -0.751
H -0.084 -3.505 -1.469
N 1.817 2.693 3.506
H 0.681 -1.981 -1.954

Structure: CN(C)[C@H]1CNC[C@@H]2[C@@H]1Cc1cnncc1[C@H]2C#N

33
C13H15N3OS
C 2.176 -0.001 0.017
C -1.784 1.806 2.321
H -1.686 -0.297 1.866
H -2.445 0.080 -0.351
H 0.943 1.155 2.376
C -2.573 2.207 -0.016
O -0.672 0.777 0.434
H 0.037 0.308 3.625
C -1.798 0.964 -0.410
H 2.298 0.870 0.649
C 1.546 -1.161 0.557
S 1.033 -1.259 2.238
C 1.422 -2.258 -0.251
H 1.409 -4.180 -2.224
N 2.284 -3.110 -3.741
H -3.728 1.303 1.555
C 2.494 -0.973 -2.020
C 2.822 -1.902 -4.059
C 1.843 -3.228 -2.511
H -3.441 2.322 -0.668
C 1.913 -2.176 -1.573
H -2.088 1.625 3.354
H 0.946 -3.164 0.102
N 2.952 -0.849 -3.288
H -1.101 2.659 2.318
C -2.997 2.109 1.445
H -3.483 3.028 1.772
H -1.932 3.079 -0.159
H -1.404 1.036 -1.421
C -1.039 0.589 1.790
N 2.625 0.112 -1.207
C 0.244 0.339 2.554
H 3.183 -1.810 -5.074

Structure: c1ncc2cc(SC[C@H]3CCCCO3)cnc2n1

24
C7H11F3O3
O -1.222 -0.219 0.938
C -0.045 -0.054 1.727
H 2.745 -2.244 -0.945
H -2.961 0.591 0.433
C 2.450 -1.973 0.059
H 0.409 -1.880 -0.388
O -1.478 2.006 0.233
O 0.113 1.301 -1.243
C 0.697 -1.375 1.737
H -1.924 1.045 -1.524
H 3.234 -1.867 0.797
H 0.027 -2.138 2.138
F -0.320 -0.420 -2.589
H 0.576 0.735 1.300
C -2.034 0.897 0.921
H -2.227 1.276 1.926
C -1.240 1.785 -1.102
F 0.087 1.498 -3.459
H 1.548 -1.290 2.415
C 1.172 -1.772 0.374
H -1.311 2.736 -1.622
C 0.378 0.711 -2.411
H -0.336 0.235 2.742
F 1.662 0.415 -2.458

Structure: C=CCCOCOCOC(F)(F)F

27
C10H11F3O3
O -1.862 -0.909 -1.207
H 0.188 1.683 -1.748
C 0.007 0.227 2.527
F 2.609 0.467 4.414
H -0.128 -1.398 -3.045
C 1.343 -0.153 2.531
H -2.694 0.828 -2.854
H -1.622 0.945 1.334
C 2.090 -0.105 1.358
C 0.153 0.701 0.155
H -2.611 -1.393 -3.424
H -1.358 -1.302 -0.488
H 3.129 -0.403 1.368
H -0.570 0.189 3.439
C 2.003 -0.567 3.811
H 2.068 0.338 -0.737
O -2.061 -0.816 -3.962
C 1.495 0.317 0.178
H -1.374 1.736 -0.921
C -0.506 1.112 -1.132
C -1.779 0.324 -3.171
C -0.978 -0.090 -1.947
O 0.158 -0.812 -2.334
F 1.127 -1.068 4.689
F 2.942 -1.499 3.609
C -0.581 0.651 1.340
H -1.187 0.997 -3.786

Structure: OCC(O)(O)Cc1ccc(C(F)(F)F)cc1